Bond dissociation enthalpies of COc1nccc(Br)n1 (calculated, isolated molecules, 298.15 K, ±0.02 eV)

| bond | radicals formed | bond dissociation enthalpy (eV) |
| --- | --- | --- |
| C-H | COc1nc[c]c(Br)n1 + [H] | 5.076 |
| C-O | C[O] + Brc1ccn[c]n1 | 4.702 |
| C-H | COc1n[c]cc(Br)n1 + [H] | 4.641 |
| C-H | [CH2]Oc1nccc(Br)n1 + [H] | 4.303 |
| C-O | [CH3] + [O]c1nccc(Br)n1 | 3.507 |
| C-Br | COc1n[c]ccn1 + [Br] | 3.324 |